## Geometry (calculated, gas phase, Å, at the energy minimum)

### CN[C@]1(P(C)C)CC[C@@](N)(F)[C@](Cl)(C(=O)OCC=O)OC1, C12H21ClFN2O4P

Rotational constants (GHz): 0.484, 0.169, 0.151

42
C12H21ClFN2O4P
H -1.274 1.655 -0.729
H 1.701 -0.816 -0.692
O -0.370 -2.079 1.768
H 1.436 0.434 -4.174
H -2.394 -4.929 3.237
C 0.681 0.850 -1.228
O -1.130 -0.335 -0.107
H 1.123 2.496 0.094
O -2.886 -3.894 1.579
N 1.356 -0.409 -1.551
C -2.499 -3.962 2.713
C -1.424 -0.003 1.185
C 0.742 1.272 -4.122
H 0.080 1.527 3.713
H -0.272 -1.808 -1.690
Cl -3.098 0.656 1.318
H -1.498 1.075 3.556
H 3.188 1.331 -2.518
H 1.641 1.223 2.133
P 0.906 2.196 -2.543
H -1.117 -2.888 3.931
C -0.445 1.017 1.841
C 1.342 1.429 0.032
H 0.968 1.969 -4.928
H 0.248 -1.074 -3.214
O -2.267 -1.546 2.842
H 1.259 -2.279 -2.442
H 2.421 1.333 -0.099
C 2.737 2.324 -2.545
H 3.092 2.918 -1.706
H -2.821 -2.698 4.398
H 1.173 -0.289 1.379
C 0.988 0.785 1.374
N -0.551 0.890 3.248
H 3.034 2.831 -3.463
H -0.279 0.920 -4.270
H -1.307 0.401 -1.971
C -0.831 0.711 -1.041
F -0.817 2.307 1.433
C -1.294 -1.336 1.954
C -2.134 -2.763 3.556
C 0.591 -1.442 -2.251

### CN[C@]1(P(C)C)CS[C@H](C#Cc2ccncn2)CC[C@@H]1C(F)F, C16H22F2N3PS

Rotational constants (GHz): 0.355, 0.124, 0.122

45
C16H22F2N3PS
N 1.838 -2.503 2.315
C -0.762 0.562 -1.921
H -0.681 -4.086 3.887
H 1.305 -5.225 4.921
C -1.356 -1.518 1.454
C -0.476 -2.130 2.013
H 1.908 -0.539 0.123
P 0.048 3.219 -1.499
H -3.119 -0.642 -1.299
H -2.064 3.546 -0.240
H 3.821 -2.906 2.651
C -1.704 3.711 -1.254
C -2.306 -1.162 -0.791
C 1.428 -4.448 4.178
N 1.598 1.178 -1.074
H -3.305 -0.856 1.091
H -1.008 -1.511 -2.438
H -2.361 3.194 -1.951
H -2.532 -2.230 -0.815
C -2.303 -0.729 0.678
C -0.992 -0.913 -1.527
C 2.162 -0.156 -0.863
C 0.329 -3.824 3.612
S -1.982 1.055 0.913
H -0.165 -1.293 -0.930
F 0.759 -0.146 -3.616
C 0.584 -2.836 2.664
H -1.739 1.054 -1.913
H 1.864 -0.890 -1.614
H 1.926 1.533 -1.964
H 0.191 1.937 1.117
H 0.194 4.017 0.837
F -1.324 0.182 -4.171
H 0.221 0.221 0.848
H 0.913 5.131 -0.331
C 0.149 1.397 -0.974
H 1.786 3.661 0.121
N 2.682 -4.133 3.846
C 0.800 4.080 -0.067
H 3.245 -0.059 -0.896
C 2.810 -3.173 2.930
C -0.322 0.648 -3.368
C -0.226 1.150 0.494
H -1.761 4.777 -1.478
H -0.073 1.655 -3.697